Computed forces (±0.009 eV/Å), one bond to hydrogen stretched or pressed. Atoms in the order of the SMILES, hydrogens last

| molecule | bond | relaxed length (Å) | length (Å) | force on H, away from its neighbour (eV/Å) | energy above the relaxed shape (eV) |
| --- | --- | --- | --- | --- | --- |
| Nc1ccc(-c2ccc(F)cc2)o1 | C3–H16 | 1.075 | 0.946 | 6.889 | 0.391 |
| C[S@](=O)[C@@H]1C[C@@H]1N | C6–H14 | 1.082 | 0.952 | 6.577 | 0.374 |
| COCc1ccc(CC(=O)O)[nH]1 | C1–H15 | 1.093 | 1.311 | -3.812 | 0.513 |
| N[C@H](CC(=O)O)C(=O)NCC(F)(F)F | N1–H15 | 1.012 | 1.114 | -3.229 | 0.183 |
| CC(C)(C)/C=C\C(=O)OCc1ccco1 | C13–H30 | 1.074 | 1.289 | -4.364 | 0.570 |
| N=C=NCC1CC1 | C6–H12 | 1.079 | 1.294 | -4.172 | 0.551 |
| O[C@H]1C[C@H]1/C=C/[C@@H]1CO1 | C3–H13 | 1.078 | 0.992 | 3.917 | 0.155 |